Conformers, computed (gas phase, atoms numbered as in the SMILES, hydrogens last, ±0.1 kcal/mol)

CC(=O)O[C@H]1C[C@H](C(C)C)C(=O)O1

conformer: shape, ΔE (kcal/mol)
- 1: C1-C2-O4-C5 178°; C2-O4-C5-C6 85°; C6-C7-C8-C9 -58°, 0.00
- 2: C1-C2-O4-C5 175°; C2-O4-C5-C6 163°; C6-C7-C8-C9 173°, 0.22
- 3: C1-C2-O4-C5 176°; C2-O4-C5-C6 161°; C6-C7-C8-C9 71°, 1.28
- 4: C1-C2-O4-C5 177°; C2-O4-C5-C6 161°; C6-C7-C8-C9 -61°, 1.62
- 5: C1-C2-O4-C5 178°; C2-O4-C5-C6 78°; C6-C7-C8-C9 70°, 1.74

CC(=O)O[C@H]1C[C@@H](C(C)C)C(=O)O1

- 1: C1-C2-O4-C5 179°; C2-O4-C5-C6 80°; C6-C7-C8-C9 56°, 0.00
- 2: C1-C2-O4-C5 176°; C2-O4-C5-C6 161°; C6-C7-C8-C9 -67°, 0.05
- 3: C1-C2-O4-C5 176°; C2-O4-C5-C6 161°; C6-C7-C8-C9 59°, 0.07
- 4: C1-C2-O4-C5 175°; C2-O4-C5-C6 162°; C6-C7-C8-C9 -169°, 0.36
- 5: C1-C2-O4-C5 177°; C2-O4-C5-C6 81°; C6-C7-C8-C9 -169°, 0.69

CC(=O)N[C@H](O)[C@H]1OCC[C@H]1S/C=C/c1cnccn1

- 1: C1-C2-N4-C5 176°; C2-N4-C5-O6 -62°; N4-C5-O6-H26 66°; N4-C5-C7-O8 54°; C10-C11-S12-C13 -167°; hydrogen bond O6-H···O3 2.22 Å, 0.00
- 2: C1-C2-N4-C5 173°; C2-N4-C5-O6 -166°; N4-C5-O6-H26 -132°; N4-C5-C7-O8 127°; C10-C11-S12-C13 -159°; hydrogen bond O6-H···O8 1.86 Å, 3.93
- 3: C1-C2-N4-C5 -167°; C2-N4-C5-O6 85°; N4-C5-O6-H26 -175°; N4-C5-C7-O8 -174°; C10-C11-S12-C13 49°, 4.86
- 4: C1-C2-N4-C5 174°; C2-N4-C5-O6 -161°; N4-C5-O6-H26 -83°; N4-C5-C7-O8 72°; C10-C11-S12-C13 -78°; hydrogen bond O6-H···O8 2.08 Å, 4.93
- 5: C1-C2-N4-C5 174°; C2-N4-C5-O6 -163°; N4-C5-O6-H26 -155°; N4-C5-C7-O8 156°; C10-C11-S12-C13 38°; hydrogen bond O6-H···O8 2.04 Å, 5.53

CC(=O)N[C@H](O)[C@H]1OCC[C@@H]1S/C=C\c1cnccn1

- 1: C1-C2-N4-C5 173°; C2-N4-C5-O6 -60°; N4-C5-O6-H26 62°; N4-C5-C7-O8 47°; C10-C11-S12-C13 69°; hydrogen bond O6-H···O3 2.18 Å, 0.00
- 2: C1-C2-N4-C5 173°; C2-N4-C5-O6 -59°; N4-C5-O6-H26 63°; N4-C5-C7-O8 50°; C10-C11-S12-C13 -62°; hydrogen bond O6-H···O3 2.17 Å, 0.10
- 3: C1-C2-N4-C5 -178°; C2-N4-C5-O6 -148°; N4-C5-O6-H26 -165°; N4-C5-C7-O8 173°; C10-C11-S12-C13 95°; hydrogen bond O6-H···O8 2.22 Å, 1.58
- 4: C1-C2-N4-C5 171°; C2-N4-C5-O6 -138°; N4-C5-O6-H26 -161°; N4-C5-C7-O8 167°; C10-C11-S12-C13 179°; hydrogen bond O6-H···O8 2.12 Å, 1.93
- 5: C1-C2-N4-C5 171°; C2-N4-C5-O6 -166°; N4-C5-O6-H26 -85°; N4-C5-C7-O8 77°; C10-C11-S12-C13 -60°; hydrogen bond O6-H···O8 2.06 Å, 4.27

O=C(Nc1ccccc1)c1nc[nH]n1

- 1: O1-C2-N3-C4 0°; C2-N3-C4-C5 -180°; O1-C2-C10-N11 180°; hydrogen bond N3-H···N11 2.19 Å, 0.00
- 2: O1-C2-N3-C4 0°; C2-N3-C4-C5 -179°; O1-C2-C10-N11 0°, 1.42

C=C[C@H](N)C(=O)NC

- 1: C1-C2-C3-N4 -11°; C2-C3-N4-H13 76°; C2-C3-C5-O6 -42°; C3-C5-N7-C8 176°, 0.00
- 2: C1-C2-C3-N4 6°; C2-C3-N4-H13 166°; C2-C3-C5-O6 -75°; C3-C5-N7-C8 -174°, 0.14
- 3: C1-C2-C3-N4 6°; C2-C3-N4-H13 166°; C2-C3-C5-O6 -76°; C3-C5-N7-C8 -176°, 0.30
- 4: C1-C2-C3-N4 -128°; C2-C3-N4-H13 49°; C2-C3-C5-O6 -82°; C3-C5-N7-C8 -177°, 0.76
- 5: C1-C2-C3-N4 -130°; C2-C3-N4-H13 -158°; C2-C3-C5-O6 152°; C3-C5-N7-C8 -176°, 1.00